Tautomers (calculated, isolated molecules, 298.15 K, ±0.02 eV)

tautomer A	tautomer B	ΔH (A to B) (eV)	ΔG (A to B) (eV)
N=C(O)c1ccncc1C(F)(F)F	NC(=O)c1ccncc1C(F)(F)F	-0.521	-0.528